# Computed bond dissociation enthalpies (isolated molecules, 298.15 K, from a machine-learned potential, ±0.5 kcal/mol)

## C=CC(OC=CC(F)(F)F)c1ccncc1

| bond | radicals formed | bond dissociation enthalpy (kcal/mol) |
| --- | --- | --- |
| C-O | C=C[CH]c1ccncc1 + [O]C=CC(F)(F)F | 48.2 |
| C-H | C=C[C](OC=CC(F)(F)F)c1ccncc1 + [H] (hydrogen atom) | 78.3 |
| C-C | C=C[CH]OC=CC(F)(F)F + [c]1ccncc1 | 85.9 |
| C-C | [CH]=C (vinyl radical) + FC(F)(F)C=CO[CH]c1ccncc1 | 87.4 |
| C-O | C=CC([O])c1ccncc1 + [CH]=CC(F)(F)F | 104.1 |
| C-H | C=CC(OC=CC(F)(F)F)c1c[c]ncc1 + [H] (hydrogen atom) | 107.5 |
| C-H | C=[C]C(OC=CC(F)(F)F)c1ccncc1 + [H] (hydrogen atom) | 109.9 |
| C-C | [CH]=COC(C=C)c1ccncc1 + F[C](F)F | 111.3 |
| C-H | C=CC(O[C]=CC(F)(F)F)c1ccncc1 + [H] (hydrogen atom) | 111.3 |
| C-H | [CH]=CC(OC=CC(F)(F)F)c1ccncc1 + [H] (hydrogen atom) | 111.7 |
| C-H | C=CC(OC=CC(F)(F)F)c1[c]cncc1 + [H] (hydrogen atom) | 113.4 |
| C-H | C=CC(OC=[C]C(F)(F)F)c1ccncc1 + [H] (hydrogen atom) | 114.9 |
| C-F | C=CC(OC=C[C](F)F)c1ccncc1 + [F] (fluorine atom) | 118.5 |

## CC(CN)CCCN

| bond | radicals formed | bond dissociation enthalpy (kcal/mol) |
| --- | --- | --- |
| C-C | C[CH]CCCN + [CH2]N | 80.1 |
| C-C | [CH2]CC(C)CN + [CH2]N | 81.4 |
| C-N | [CH2]CCC(C)CN + [NH2] (amino radical) | 85.4 |
| C-N | [CH2]C(C)CCCN + [NH2] (amino radical) | 85.5 |
| C-C | C[CH]CN + [CH2]CCN | 87.4 |
| C-C | [CH3] (methyl radical) + NC[CH]CCCN | 88.3 |
| C-C | [CH2]C(C)CN + [CH2]CN | 88.5 |
| C-H | CC([CH]N)CCCN + [H] (hydrogen atom) | 92.2 |
| C-H | CC(CN)CC[CH]N + [H] (hydrogen atom) | 92.2 |
| C-H | CC(CN)C[CH]CN + [H] (hydrogen atom) | 97.1 |
| C-H | C[C](CN)CCCN + [H] (hydrogen atom) | 97.1 |
| C-H | CC([CH]CCN)CN + [H] (hydrogen atom) | 97.3 |
| N-H | CC(C[NH])CCCN + [H] (hydrogen atom) | 98.8 |
| N-H | CC(CN)CCC[NH] + [H] (hydrogen atom) | 99.4 |
| C-H | [CH2]C(CN)CCCN + [H] (hydrogen atom) | 101.1 |

## CC(C)(C)c1ccccc1CN

| bond | radicals formed | bond dissociation enthalpy (kcal/mol) |
| --- | --- | --- |
| C-N | [CH2]c1ccccc1C(C)(C)C + [NH2] (amino radical) | 72.3 |
| C-C | [CH3] (methyl radical) + C[C](C)c1ccccc1CN | 75.0 |
| C-H | CC(C)(C)c1ccccc1[CH]N + [H] (hydrogen atom) | 80.5 |
| C-C | CC(C)(C)c1[c]cccc1 + [CH2]N | 88.1 |
| C-C | C[C](C)C (tert-butyl radical) + NCc1[c]cccc1 | 92.3 |
| N-H | CC(C)(C)c1ccccc1C[NH] + [H] (hydrogen atom) | 99.9 |
| C-H | [CH2]C(C)(C)c1ccccc1CN + [H] (hydrogen atom) | 100.1 |
| C-H | CC(C)(C)c1[c]cccc1CN + [H] (hydrogen atom) | 109.6 |
| C-H | CC(C)(C)c1ccc[c]c1CN + [H] (hydrogen atom) | 111.6 |
| C-H | CC(C)(C)c1c[c]ccc1CN + [H] (hydrogen atom) | 112.5 |
| C-H | CC(C)(C)c1cc[c]cc1CN + [H] (hydrogen atom) | 112.8 |

## Nc1ccc(C(O)C(O)CC2CO2)cc1

| bond | radicals formed | bond dissociation enthalpy (kcal/mol) |
| --- | --- | --- |
| C-C | Nc1ccc([CH]O)cc1 + O[CH]CC1CO1 | 73.2 |
| C-H | Nc1ccc([C](O)C(O)CC2CO2)cc1 + [H] (hydrogen atom) | 84.1 |
| C-C | Nc1ccc(C(O)[CH]O)cc1 + [CH2]C1CO1 | 86.8 |
| C-O | Nc1ccc([CH]C(O)CC2CO2)cc1 + [OH] (hydroxyl radical) | 87.9 |
| N-H | [NH]c1ccc(C(O)C(O)CC2CO2)cc1 + [H] (hydrogen atom) | 90.4 |
| C-H | Nc1ccc(C(O)[C](O)CC2CO2)cc1 + [H] (hydrogen atom) | 93.9 |
| C-H | Nc1ccc(C(O)C(O)[CH]C2CO2)cc1 + [H] (hydrogen atom) | 98.2 |
| C-C | [CH2]C(O)C(O)c1ccc(N)cc1 + [CH]1CO1 | 98.5 |
| C-O | Nc1ccc(C(O)[CH]CC2CO2)cc1 + [OH] (hydroxyl radical) | 99.0 |
| C-C | Nc1cc[c]cc1 + O[CH]C(O)CC1CO1 | 101.3 |
| C-H | Nc1ccc(C(O)C(O)C[C]2CO2)cc1 + [H] (hydrogen atom) | 102.7 |
| C-N | [NH2] (amino radical) + OC(CC1CO1)C(O)c1cc[c]cc1 | 104.2 |
| C-H | Nc1ccc(C(O)C(O)CC2[CH]O2)cc1 + [H] (hydrogen atom) | 104.6 |
| O-H | Nc1ccc(C(O)C([O])CC2CO2)cc1 + [H] (hydrogen atom) | 106.9 |
| O-H | Nc1ccc(C([O])C(O)CC2CO2)cc1 + [H] (hydrogen atom) | 108.5 |
| C-H | Nc1c[c]c(C(O)C(O)CC2CO2)cc1 + [H] (hydrogen atom) | 112.2 |
| C-H | Nc1[c]cc(C(O)C(O)CC2CO2)cc1 + [H] (hydrogen atom) | 113.3 |

## CC(=O)OC1CCCCC1C=O

| bond | radicals formed | bond dissociation enthalpy (kcal/mol) |
| --- | --- | --- |
| C-C | CC(=O)OC1[CH]CCCC1 + [CH]=O (formyl radical) | 82.9 |
| C-H | CC(=O)OC1CCCCC1[C]=O + [H] (hydrogen atom) | 88.9 |
| C-H | CC(=O)OC1CCCC[C]1C=O + [H] (hydrogen atom) | 89.0 |
| C-O | CC([O])=O + O=CC1[CH]CCCC1 | 90.3 |
| C-C | [CH3] (methyl radical) + O=[C]OC1CCCCC1C=O | 94.2 |
| C-H | [CH2]C(=O)OC1CCCCC1C=O + [H] (hydrogen atom) | 98.7 |
| C-H | CC(=O)OC1CC[CH]CC1C=O + [H] (hydrogen atom) | 99.1 |
| C-H | CC(=O)OC1CCC[CH]C1C=O + [H] (hydrogen atom) | 99.4 |
| C-H | CC(=O)O[C]1CCCCC1C=O + [H] (hydrogen atom) | 99.4 |
| C-H | CC(=O)OC1C[CH]CCC1C=O + [H] (hydrogen atom) | 99.7 |
| C-O | C[C]=O (acetyl radical) + [O]C1CCCCC1C=O | 100.1 |
| C-H | CC(=O)OC1[CH]CCCC1C=O + [H] (hydrogen atom) | 101.1 |

## CC(=O)NC=C(C)C

| bond | radicals formed | bond dissociation enthalpy (kcal/mol) |
| --- | --- | --- |
| C-N | C[C]=O (acetyl radical) + CC(C)=C[NH] | 78.7 |
| C-H | [CH2]C(C)=CNC(C)=O + [H] (hydrogen atom) | 85.6 |
| C-C | [CH3] (methyl radical) + CC(C)=CN[C]=O | 88.7 |
| N-H | CC(=O)[N]C=C(C)C + [H] (hydrogen atom) | 90.1 |
| C-H | [CH2]C(=O)NC=C(C)C + [H] (hydrogen atom) | 97.8 |
| C-C | C[C]=CNC(C)=O + [CH3] (methyl radical) | 100.0 |
| C-H | CC(=O)N[C]=C(C)C + [H] (hydrogen atom) | 108.2 |
| C-N | CC([NH])=O + [CH]=C(C)C | 109.7 |

## C=Cc1cnc(OCC)nc1CCc1cc(C#N)nnc1C

| bond | radicals formed | bond dissociation enthalpy (kcal/mol) |
| --- | --- | --- |
| C-C | [CH2]c1nc(OCC)ncc1C=C + [CH2]c1cc(C#N)nnc1C | 69.7 |
| C-O | C=Cc1cnc([O])nc1CCc1cc(C#N)nnc1C + [CH2]C (ethyl radical) | 78.0 |
| C-H | C=Cc1cnc(OCC)nc1[CH]Cc1cc(C#N)nnc1C + [H] (hydrogen atom) | 89.0 |
| C-C | [CH2]Oc1ncc(C=C)c(CCc2cc(C#N)nnc2C)n1 + [CH3] (methyl radical) | 89.7 |
| C-H | C=Cc1cnc(OCC)nc1C[CH]c1cc(C#N)nnc1C + [H] (hydrogen atom) | 90.1 |
| C-H | [CH2]c1nnc(C#N)cc1CCc1nc(OCC)ncc1C=C + [H] (hydrogen atom) | 91.0 |
| C-H | C=Cc1cnc(O[CH]C)nc1CCc1cc(C#N)nnc1C + [H] (hydrogen atom) | 98.1 |
| C-C | C=Cc1[c]nc(OCC)nc1 + [CH2]Cc1cc(C#N)nnc1C | 100.0 |
| C-C | C=Cc1cnc(OCC)nc1CCc1[c]nnc(C#N)c1 + [CH3] (methyl radical) | 101.9 |
| C-H | [CH2]COc1ncc(C=C)c(CCc2cc(C#N)nnc2C)n1 + [H] (hydrogen atom) | 102.6 |
| C-H | C=[C]c1cnc(OCC)nc1CCc1cc(C#N)nnc1C + [H] (hydrogen atom) | 103.1 |
| C-C | [CH2]Cc1nc(OCC)ncc1C=C + Cc1[c]cc(C#N)nn1 | 105.3 |
| C-H | C=Cc1[c]nc(OCC)nc1CCc1cc(C#N)nnc1C + [H] (hydrogen atom) | 106.7 |
| C-O | C=Cc1cn[c]nc1CCc1cc(C#N)nnc1C + CC[O] | 107.7 |
| C-H | [CH]=Cc1cnc(OCC)nc1CCc1cc(C#N)nnc1C + [H] (hydrogen atom) | 111.9 |
| C-H | C=Cc1cnc(OCC)nc1CCc1[c]c(C#N)nnc1C + [H] (hydrogen atom) | 112.2 |
| C-C | [CH]=C (vinyl radical) + CCOc1nc[c]c(CCc2cc(C#N)nnc2C)n1 | 118.3 |
| C-C | C=Cc1cnc(OCC)nc1CCc1c[c]nnc1C + [C]#N | 127.1 |

## CC(C)(C)C(O)CCF

| bond | radicals formed | bond dissociation enthalpy (kcal/mol) |
| --- | --- | --- |
| C-C | C[C](C)C (tert-butyl radical) + O[CH]CCF | 81.9 |
| C-C | [CH3] (methyl radical) + C[C](C)C(O)CCF | 87.0 |
| C-C | CC(C)(C)[CH]O + [CH2]CF | 87.3 |
| C-C | [CH2]C(O)C(C)(C)C + [CH2]F | 92.2 |
| C-H | CC(C)(C)[C](O)CCF + [H] (hydrogen atom) | 93.4 |
| C-O | CC(C)(C)[CH]CCF + [OH] (hydroxyl radical) | 96.1 |
| C-H | CC(C)(C)C(O)C[CH]F + [H] (hydrogen atom) | 99.8 |
| C-H | CC(C)(C)C(O)[CH]CF + [H] (hydrogen atom) | 101.4 |
| C-H | [CH2]C(C)(C)C(O)CCF + [H] (hydrogen atom) | 102.0 |
| O-H | CC(C)(C)C([O])CCF + [H] (hydrogen atom) | 105.4 |
| C-F | [CH2]CC(O)C(C)(C)C + [F] (fluorine atom) | 113.1 |